## Calculated bond dissociation enthalpies (isolated molecules, 298.15 K, some bonds left out, ±0.4 kcal/mol)

### COCS(C)=O

bond: radicals formed; bond dissociation enthalpy (kcal/mol)
C-H: [CH2]S(=O)COC + [H]; 101.3
C-H: [CH2]OCS(C)=O + [H]; 97.4
C-H: CO[CH]S(C)=O + [H]; 95.4
C-O: C[O] + [CH2]S(C)=O; 83.9
C-S: COC[S]=O + [CH3]; 55.1
C-S: [CH2]OC + C[S]=O; 49.2

### COC[N+](=O)[O-]

C-H: [CH2]OC[N+](=O)[O-] + [H]; 96.8
C-H: CO[CH][N+](=O)[O-] + [H]; 91.6
C-O: C[O] + [CH2][N+](=O)[O-]; 84.4
C-O: [CH3] + [O]C[N+](=O)[O-]; 83.4
C-N: [CH2]OC + O=[N+][O-]; 56.5

### COc1ccc(COCCC(=O)O)cc1

C-H: COc1c[c]c(COCCC(=O)O)cc1 + [H]; 112.8
C-H: COc1[c]cc(COCCC(=O)O)cc1 + [H]; 112.4
C-O: COc1ccc(COCC[C]=O)cc1 + [OH]; 109.8
O-H: COc1ccc(COCCC([O])=O)cc1 + [H]; 109.4
C-O: C[O] + O=C(O)CCOCc1cc[c]cc1; 101.8
C-C: COc1cc[c]cc1 + [CH2]OCCC(=O)O; 101.0
C-H: [CH2]Oc1ccc(COCCC(=O)O)cc1 + [H]; 97.5
C-H: COc1ccc(CO[CH]CC(=O)O)cc1 + [H]; 95.7
C-H: COc1ccc(COC[CH]C(=O)O)cc1 + [H]; 95.1
C-C: [CH2]COCc1ccc(OC)cc1 + O=[C]O; 94.0
C-O: COc1ccc(C[O])cc1 + [CH2]CC(=O)O; 86.5
C-H: COc1ccc([CH]OCCC(=O)O)cc1 + [H]; 85.2
C-C: [CH2]OCc1ccc(OC)cc1 + [CH2]C(=O)O; 83.9
C-O: [CH2]c1ccc(OC)cc1 + [O]CCC(=O)O; 73.9
C-O: [CH3] + [O]c1ccc(COCCC(=O)O)cc1; 64.0